Conformers, calculated (gas phase, atoms numbered as in the SMILES, hydrogens last, machine-learned potential, ±0.4 kJ/mol)

**CC[C@@H]1SO[C@]2(N)[C@@]1(F)CNC[C@@]2(N)S**

conformer	shape	ΔE (kJ/mol)
1	C1-C2-C3-S4 -62°; O5-C6-N7-H22 62°; C12-C13-N14-H29 -173°; C12-C13-S15-H31 -174°; O5 on C6 equatorial; N7 on C6 axial; F9 on C8 equatorial; C3 on C8 axial; N14 on C13 axial; S15 on C13 equatorial	0.0
2	C1-C2-C3-S4 -62°; O5-C6-N7-H22 54°; C12-C13-N14-H29 -173°; C12-C13-S15-H31 40°; O5 on C6 equatorial; N7 on C6 axial; F9 on C8 equatorial; C3 on C8 axial; N14 on C13 axial; S15 on C13 equatorial	1.1
3	C1-C2-C3-S4 -174°; O5-C6-N7-H22 63°; C12-C13-N14-H29 -173°; C12-C13-S15-H31 -175°; O5 on C6 equatorial; N7 on C6 axial; F9 on C8 equatorial; C3 on C8 axial; N14 on C13 axial; S15 on C13 equatorial	7.3
4	C1-C2-C3-S4 57°; O5-C6-N7-H22 -63°; C12-C13-N14-H29 69°; C12-C13-S15-H31 -173°; O5 on C6 equatorial; N7 on C6 axial; F9 on C8 equatorial; C3 on C8 axial; N14 on C13 axial; S15 on C13 equatorial	11.8
5	C1-C2-C3-S4 -65°; O5-C6-N7-H22 75°; C12-C13-N14-H29 61°; C12-C13-S15-H31 -155°; O5 on C6 axial; N7 on C6 equatorial; F9 on C8 axial; C3 on C8 equatorial; N14 on C13 equatorial; S15 on C13 axial	22.7

**CC[C@@H]1SOC[C@]1(CN)C(F)(F)F**

conformer	shape	ΔE (kJ/mol)
1	C1-C2-C3-S4 -63°; C6-C7-C8-N9 171°; C7-C8-N9-H24 -163°; C6-C7-C10-F11 -177°	0.0
2	C1-C2-C3-S4 -62°; C6-C7-C8-N9 -44°; C7-C8-N9-H24 68°; C6-C7-C10-F11 -51°	1.9
3	C1-C2-C3-S4 -62°; C6-C7-C8-N9 72°; C7-C8-N9-H24 -62°; C6-C7-C10-F11 61°; hydrogen bond N9-H···O5 2.28 Å	4.3
4	C1-C2-C3-S4 -62°; C6-C7-C8-N9 174°; C7-C8-N9-H24 54°; C6-C7-C10-F11 -175°	5.6
5	C1-C2-C3-S4 -61°; C6-C7-C8-N9 55°; C7-C8-N9-H24 -88°; C6-C7-C10-F11 -66°	8.9